Deprotonation enthalpy by substituent (calculated, gas phase, 298.15 K, ±2 kJ/mol)

{"substituent": "cyanomethyl", "molecule": "COC(O)(CCC#N)c1ccc(C)cc1", "product": "COC([O-])(CCC#N)c1ccc(C)cc1", "deprotonation_enthalpy_kj_per_mol": 1448.0}
{"substituent": "hydroxymethyl", "molecule": "COC(O)(CCO)c1ccc(C)cc1", "product": "COC([O-])(CCO)c1ccc(C)cc1", "deprotonation_enthalpy_kj_per_mol": 1453.5}
{"substituent": "trifluoromethyl", "molecule": "COC(O)(CC(F)(F)F)c1ccc(C)cc1", "product": "COC([O-])(CC(F)(F)F)c1ccc(C)cc1", "deprotonation_enthalpy_kj_per_mol": 1466.2}
{"substituent": "acetyl", "molecule": "COC(O)(CC(C)=O)c1ccc(C)cc1", "product": "COC([O-])(CC(C)=O)c1ccc(C)cc1", "deprotonation_enthalpy_kj_per_mol": 1476.4}
{"substituent": "methylthio", "molecule": "COC(O)(CSC)c1ccc(C)cc1", "product": "COC([O-])(CSC)c1ccc(C)cc1", "deprotonation_enthalpy_kj_per_mol": 1492.7}
{"substituent": "H", "molecule": "COC(C)(O)c1ccc(C)cc1", "product": "COC(C)([O-])c1ccc(C)cc1", "deprotonation_enthalpy_kj_per_mol": 1502.5}